# Calculated proton affinities of CNC1COCN1 (isolated molecules, 298.15 K, from a machine-learned potential, ±0.4 kcal/mol)

ion formed      atom  proton affinity (kcal/mol)
C[NH2+]C1COCN1  N     225.1
CNC1COC[NH2+]1  N     220.9